**Calculated conformers (isolated molecules, atoms numbered as in the SMILES, hydrogens last, machine-learned potential, ±0.004 eV)**

**N[C@@]1(Cc2cc(NO)cc3[nH]ncc23)C[C@@H](C(F)(F)F)NCN1**

| conformer | shape | relative energy (eV) |
| --- | --- | --- |
| 1 | H24-N1-C2-C3 -173°; N1-C2-C3-C4 -57°; C2-C3-C4-C5 87°; C5-C6-N7-O8 -160°; C6-N7-O8-H30 -123°; N1 on C2 axial; C3 on C2 equatorial; C17 on C16 axial | 0.000 |
| 2 | H24-N1-C2-C3 58°; N1-C2-C3-C4 58°; C2-C3-C4-C5 89°; C5-C6-N7-O8 -163°; C6-N7-O8-H30 -123°; N1 on C2 axial; C3 on C2 equatorial; C17 on C16 axial | 0.017 |
| 3 | H24-N1-C2-C3 56°; N1-C2-C3-C4 -41°; C2-C3-C4-C5 -75°; C5-C6-N7-O8 -162°; C6-N7-O8-H30 -123°; N1 on C2 axial; C3 on C2 equatorial; C17 on C16 axial | 0.052 |
| 4 | H24-N1-C2-C3 59°; N1-C2-C3-C4 61°; C2-C3-C4-C5 91°; C5-C6-N7-O8 -37°; C6-N7-O8-H30 125°; N1 on C2 axial; C3 on C2 equatorial; C17 on C16 axial | 0.054 |
| 5 | H24-N1-C2-C3 -75°; N1-C2-C3-C4 169°; C2-C3-C4-C5 -96°; C5-C6-N7-O8 -30°; C6-N7-O8-H30 122° | 0.083 |

**CCO/C=C/C(N)=O**

| conformer | shape | relative energy (eV) |
| --- | --- | --- |
| 1 | C1-C2-O3-C4 179°; C2-O3-C4-C5 0°; C4-C5-C6-N7 180°; C5-C6-N7-H16 172° | 0.000 |
| 2 | C1-C2-O3-C4 80°; C2-O3-C4-C5 1°; C4-C5-C6-N7 -180°; C5-C6-N7-H16 15° | 0.055 |
| 3 | C1-C2-O3-C4 -180°; C2-O3-C4-C5 -180°; C4-C5-C6-N7 180°; C5-C6-N7-H16 175° | 0.062 |
| 4 | C1-C2-O3-C4 76°; C2-O3-C4-C5 -173°; C4-C5-C6-N7 -180°; C5-C6-N7-H16 -175° | 0.066 |

**CCO/C=C\C(N)=O**

| conformer | shape | relative energy (eV) |
| --- | --- | --- |
| 1 | C1-C2-O3-C4 176°; C2-O3-C4-C5 175°; C4-C5-C6-N7 2°; C5-C6-N7-H16 -2° | 0.000 |
| 2 | C1-C2-O3-C4 77°; C2-O3-C4-C5 -169°; C4-C5-C6-N7 1°; C5-C6-N7-H16 -177° | 0.009 |

**CC(=O)Cc1cccc(CC(=O)O)c1**

| conformer | shape | relative energy (eV) |
| --- | --- | --- |
| 1 | C1-C2-C4-C5 72°; C2-C4-C5-C6 80°; C8-C9-C10-C11 -117°; C9-C10-C11-O12 -13°; C10-C11-O13-H25 178° | 0.000 |
| 2 | C1-C2-C4-C5 77°; C2-C4-C5-C6 64°; C8-C9-C10-C11 112°; C9-C10-C11-O12 88°; C10-C11-O13-H25 177° | 0.016 |
| 3 | C1-C2-C4-C5 62°; C2-C4-C5-C6 70°; C8-C9-C10-C11 -83°; C9-C10-C11-O12 98°; C10-C11-O13-H25 177° | 0.021 |
| 4 | C1-C2-C4-C5 -63°; C2-C4-C5-C6 111°; C8-C9-C10-C11 -78°; C9-C10-C11-O12 96°; C10-C11-O13-H25 177° | 0.024 |
| 5 | C1-C2-C4-C5 -67°; C2-C4-C5-C6 116°; C8-C9-C10-C11 -75°; C9-C10-C11-O12 10°; C10-C11-O13-H25 -179° | 0.025 |

**C#C[C@@H]1CCCC[C@@H]1C=C**

| conformer | shape | relative energy (eV) |
| --- | --- | --- |
| 1 | C7-C8-C9-C10 120°; C2 on C3 axial; C9 on C8 equatorial | 0.000 |
| 2 | C7-C8-C9-C10 -3°; C2 on C3 axial; C9 on C8 equatorial | 0.035 |
| 3 | C7-C8-C9-C10 13°; C2 on C3 equatorial; C9 on C8 axial | 0.075 |
| 4 | C7-C8-C9-C10 118° | 0.267 |
| 5 | C7-C8-C9-C10 110° | 0.316 |

**C#C[C@@H]1CCCC[C@H]1C=C**

| conformer | shape | relative energy (eV) |
| --- | --- | --- |
| 1 | C7-C8-C9-C10 -116°; C2 on C3 equatorial; C9 on C8 equatorial | 0.000 |
| 2 | C7-C8-C9-C10 114°; C2 on C3 equatorial; C9 on C8 equatorial | 0.036 |
| 3 | C7-C8-C9-C10 -119°; C2 on C3 axial; C9 on C8 axial | 0.055 |
| 4 | C7-C8-C9-C10 -11°; C2 on C3 axial; C9 on C8 axial | 0.062 |
| 5 | C7-C8-C9-C10 2° | 0.251 |